**Reaction thermochemistry, computed (isolated molecules, 298.15 K, ±2 kJ/mol)**

reaction	type	reaction enthalpy (kJ/mol)	Gibbs energy of reaction (kJ/mol)
C=CCCC(C)OO + ClCl (chlorine) ⇌ C=CCCC(CCl)OO + Cl (hydrogen chloride)	chlorination of a saturated carbon	-115.3	-113.5
C=CCCC(C)OO + O (water) ⇌ CC(CCCCO)OO	addition of water to the C=C bond	-31.0	14.3
C=CCCC(C)OO + O (water) ⇌ CC(O)CCC(C)OO	addition of water to the C=C bond	-55.5	-5.8
C=CCCC(C)OO + ClCl (chlorine) ⇌ C=CCC(Cl)C(C)OO + Cl (hydrogen chloride)	chlorination of a saturated carbon	-126.5	-121.7
C=CCCC(C)S + C (methane) ⇌ C=CCCC + CCS	exchange of groups with methane	22.0	11.5
C=CCCC(C)S + O (water) ⇌ CC(O)CCC(C)S	addition of water to the C=C bond	-51.1	-4.9
C=CCCC(C)S + Br (hydrogen bromide) ⇌ CC(S)CCC(C)Br	addition of hydrogen bromide to the C=C bond	-81.3	-36.2
C=CCCC(C)S + ClCl (chlorine) ⇌ C=CCC(Cl)C(C)S + Cl (hydrogen chloride)	chlorination of a saturated carbon	-130.6	-127.0
C=CCCC(C)SC + C (methane) ⇌ C=CC (propene) + CCC(C)SC	exchange of groups with methane	12.7	3.1
C=CCCC(C)SC + Br (hydrogen bromide) ⇌ CSC(C)CCC(C)Br	addition of hydrogen bromide to the C=C bond	-81.5	-35.1
C=CCCC(C)SC + BrBr (bromine) ⇌ CSC(C)CCC(Br)CBr	addition of bromine to the C=C bond	-124.6	-76.1
C=CCCC(C)SC + Cl (hydrogen chloride) ⇌ CSC(C)CCCCCl	addition of hydrogen chloride to the C=C bond	-59.3	-12.8